# Tautomeric equilibria, calculated (gas phase, 298.15 K, ±0.014 to 0.04 eV)

tautomer A: tautomer B, ΔH (A to B) (eV), ΔG (A to B) (eV), B at equilibrium (%)
NC(O)=C(O)OCC(F)(F)F: NC(O)C(=O)OCC(F)(F)F, -1.081, -1.089, >99
NC(=O)C(O)OCC(F)(F)F: NC(O)C(=O)OCC(F)(F)F, 0.178, 0.167, <1
N=C(O)C(O)OCC(F)(F)F: NC(O)C(=O)OCC(F)(F)F, -0.404, -0.430, >99
CC(C)C(CN)N=C(O)c1ccccc1: CC(C)C(CN)NC(=O)c1ccccc1, -0.462, -0.476, >99
C=C(O)NCOCCC: CCCOCNC(C)=O, -1.004, -1.031, >99
CCCOCN=C(C)O: CCCOCNC(C)=O, -0.470, -0.464, >99
CC(=O)OC(CF)N=O: CC(=O)OC(CF)=NO, -0.593, -0.608, >99
C=C(O)OC(CF)N=O: CC(=O)OC(CF)=NO, -1.795, -1.820, >99
C=C(O)OC(CF)=NO: CC(=O)OC(CF)=NO, -1.098, -1.127, >99
O=[N+]([O-])c1c[nH]nc1C(O)=NC1CCC2CCCCC2C1: O=C(NC1CCC2CCCCC2C1)c1n[nH]cc1[N+](=O)[O-], -0.524, -0.509, >99
O=[N+]([O-])C1=CN=NC1=C(O)NC1CCC2CCCCC2C1: O=C(NC1CCC2CCCCC2C1)c1n[nH]cc1[N+](=O)[O-], -0.243, -0.263, >99
[O-][N+](O)=C1C=NN=C1C(O)=NC1CCC2CCCCC2C1: O=C(NC1CCC2CCCCC2C1)c1n[nH]cc1[N+](=O)[O-], -1.756, -1.729, >99
O=[N+]([O-])c1ccc(C=NC(O)=CCCO)cc1: O=C(CCCO)N=Cc1ccc([N+](=O)[O-])cc1, -0.389, -0.405, >99
C=C(C)CC(=N)S: C=C(C)CC(N)=S, -0.376, -0.364, >99
C=C(C)C=C(N)S: C=C(C)CC(N)=S, -0.581, -0.567, >99
COC(O)=C1N=c2ccc(Br)cc2=N1: COC(=O)c1nc2ccc(Br)cc2[nH]1, -1.194, -1.218, >99
COC(=O)c1nc2cc(Br)ccc2[nH]1: COC(=O)c1nc2ccc(Br)cc2[nH]1, -0.006, -0.001, 51
COC(=O)C1N=c2ccc(Br)cc2=N1: COC(=O)c1nc2ccc(Br)cc2[nH]1, -1.512, -1.497, >99